Conformers of O[C@H](c1ccc2ccccc2c1)[C@H]1CCCO[C@@]1(O)Br (computed, isolated molecules, atoms numbered as in the SMILES, hydrogens last, ±0.4 kJ/mol):

| conformer | shape | ΔE (kJ/mol) |
| --- | --- | --- |
| 1 | H21-O1-C2-C3 -64°; O1-C2-C3-C4 -52°; O1-C2-C13-C14 178°; O17-C18-O19-H37 -165°; C2 on C13 equatorial; O19 on C18 equatorial; Br20 on C18 axial; hydrogen bond O19-H···O1 1.80 Å | 0.0 |
| 2 | H21-O1-C2-C3 -63°; O1-C2-C3-C4 138°; O1-C2-C13-C14 178°; O17-C18-O19-H37 -165°; C2 on C13 equatorial; O19 on C18 equatorial; Br20 on C18 axial; hydrogen bond O19-H···O1 1.80 Å | 2.3 |
| 3 | H21-O1-C2-C3 168°; O1-C2-C3-C4 -48°; O1-C2-C13-C14 170°; O17-C18-O19-H37 47°; C2 on C13 equatorial; O19 on C18 equatorial; Br20 on C18 axial; hydrogen bond O1-H···O19 1.97 Å | 6.5 |
| 4 | H21-O1-C2-C3 169°; O1-C2-C3-C4 140°; O1-C2-C13-C14 169°; O17-C18-O19-H37 47°; C2 on C13 equatorial; O19 on C18 equatorial; Br20 on C18 axial; hydrogen bond O1-H···O19 1.97 Å | 8.2 |